Molecules in contact, calculated (isolated molecules, best geometry found, against the relaxed molecules far apart, machine-learned potential, ±0.1 kcal/mol)

| pair | interaction energy (kcal/mol) | closest contact |
| --- | --- | --- |
| C#CC#[N+][O-] with Cl | -4.1 | O···H 1.99 Å |

8
C#CC#[N+][O-] and Cl, interaction energy -4.1 kcal/mol
C 1.478 -2.450 0.065
C 1.067 -1.318 0.168
C 0.605 -0.043 0.282
N 0.225 1.051 0.374
O -0.176 2.188 0.470
H 1.838 -3.445 -0.026
Cl -3.057 1.820 -0.962
H -1.980 2.197 -0.371